Torsional profiles of C=C(C)c1cc[nH]c(=O)c1, calculated (isolated molecules, the rest relaxed at each angle, atoms numbered as in the SMILES, hydrogens last, machine-learned potential, ±0.4 kJ/mol):

C1-C2-C4-C5 angle (degrees)  energy (kJ/mol)
-165                         7
-150                         5
-135                         5
-120                         6
-105                         9
-90                          12
-75                          11
-60                          8
-45                          4
-30                          1
-15                          0
0                            0
15                           0
30                           1
45                           4
60                           8
75                           11
90                           12
105                          9
120                          6
135                          5
150                          5
165                          7
180                          9